Reaction energies, computed (gas phase, 298.15 K, machine-learned potential, ±0.02 eV):

reaction,ΔH (eV),ΔG (eV)
C=C(C)CC(O)CO + Br (hydrogen bromide) -> CC(C)(Br)CC(O)CO,-0.775,-0.271
C=C(C)CC(O)CO -> C=C(C)CC(O)C=O + [H][H] (hydrogen),0.853,0.473
C=C(C)CC(O)CO + Cl (hydrogen chloride) -> CC(C)(Cl)CC(O)CO,-0.710,-0.210
C=C(C)CC(O)CO + Cl (hydrogen chloride) -> CC(CCl)CC(O)CO,-0.481,-0.013